## Computed heats of reaction (isolated molecules, 298.15 K, machine-learned potential, ±0.03 eV)

| reaction | type | reaction enthalpy (eV) | Gibbs energy of reaction (eV) |
| --- | --- | --- | --- |
| CC(=O)Nc1ccc(C(=O)O)s1 + methane, C -> CC(=O)Nc1ccc(C)s1 + formic acid, O=CO | exchange of groups with methane | 0.468 | 0.358 |
| CC(=O)Nc1ccc(C(=O)O)s1 + methane, C -> ethane, CC + O=CNc1ccc(C(=O)O)s1 | exchange of groups with methane | 0.407 | 0.402 |
| CC(=O)Nc1ccc(C(=O)O)s1 + methanol, CO -> COC(=O)c1ccc(NC(C)=O)s1 + water, O | esterification with methanol | -0.219 | -0.171 |
| CC(=O)Nc1ccc(C(=O)O)s1 + chlorine, ClCl -> CC(=O)Nc1cc(Cl)c(C(=O)O)s1 + hydrogen chloride, Cl | chlorination of the aromatic ring | -1.103 | -1.081 |
| CC(=O)Nc1ccc(C(=O)O)s1 -> 2-acetamidothiophene, CC(=O)Nc1cccs1 + carbon dioxide, O=C=O | loss of carbon dioxide | -0.144 | -0.606 |
| CC(=O)Nc1ccc(C(=O)O)s1 + chlorine, ClCl -> O=C(CCl)Nc1ccc(C(=O)O)s1 + hydrogen chloride, Cl | chlorination of a saturated carbon | -1.147 | -1.090 |
| CC(=O)Nc1ccc(C(=O)O)s1 + nitric acid, O[N+](=O)[O-] -> CC(=O)Nc1sc(C(=O)O)cc1[N+](=O)[O-] + water, O | nitration of the aromatic ring with nitric acid | -1.435 | -1.351 |
| CC(=O)Nc1ccc(C(=O)O)s1 + chlorine, ClCl -> CC(=O)Nc1sc(C(=O)O)cc1Cl + hydrogen chloride, Cl | chlorination of the aromatic ring | -1.259 | -1.236 |
| CC(=O)Nc1ccc(C(C)C)s1 + methane, C -> ethane, CC + CCc1ccc(NC(C)=O)s1 | exchange of groups with methane | 0.183 | 0.133 |
| CC(=O)Nc1ccc(C(C)C)s1 + chlorine, ClCl -> CC(C)c1ccc(NC(=O)CCl)s1 + hydrogen chloride, Cl | chlorination of a saturated carbon | -1.167 | -1.108 |
| CC(=O)Nc1ccc(C(C)C)s1 + nitric acid, O[N+](=O)[O-] -> CC(=O)Nc1sc(C(C)C)cc1[N+](=O)[O-] + water, O | nitration of the aromatic ring with nitric acid | -1.544 | -1.451 |
| CC(=O)Nc1ccc(C(C)C)s1 + chlorine, ClCl -> CC(=O)Nc1sc(C(C)C)cc1Cl + hydrogen chloride, Cl | chlorination of the aromatic ring | -1.300 | -1.275 |
| CC(=O)Nc1ccc(C(C)C)s1 + chlorine, ClCl -> CC(=O)Nc1ccc(C(C)CCl)s1 + hydrogen chloride, Cl | chlorination of a saturated carbon | -1.257 | -1.227 |
| CC(=O)Nc1ccc(C(C)C)s1 + water, O -> acetic acid, CC(=O)O + CC(C)c1ccc(N)s1 | hydrolysis of the C(=O)-N bond | 0.145 | 0.076 |
| CC(=O)Nc1ccc(C(C)C)s1 + chlorine, ClCl -> CC(=O)Nc1cc(Cl)c(C(C)C)s1 + hydrogen chloride, Cl | chlorination of the aromatic ring | -1.250 | -1.227 |
| CC(=O)Nc1ccc(C(C)C)s1 + methane, C -> ethane, CC + CC(C)c1ccc(NC=O)s1 | exchange of groups with methane | 0.390 | 0.384 |
| CC(=O)Nc1ccc(C(F)(F)F)s1 + nitric acid, O[N+](=O)[O-] -> CC(=O)Nc1sc(C(F)(F)F)cc1[N+](=O)[O-] + water, O | nitration of the aromatic ring with nitric acid | -1.424 | -1.334 |
| CC(=O)Nc1ccc(C(F)(F)F)s1 + methane, C -> CC(=O)Nc1ccc(C)s1 + fluoroform, FC(F)F | exchange of groups with methane | 0.179 | 0.084 |
| CC(=O)Nc1ccc(C(F)(F)F)s1 + nitric acid, O[N+](=O)[O-] -> CC(=O)Nc1cc([N+](=O)[O-])c(C(F)(F)F)s1 + water, O | nitration of the aromatic ring with nitric acid | -1.027 | -0.943 |
| CC(=O)Nc1ccc(C(F)(F)F)s1 + chlorine, ClCl -> CC(=O)Nc1sc(C(F)(F)F)cc1Cl + hydrogen chloride, Cl | chlorination of the aromatic ring | -1.246 | -1.220 |
| CC(=O)Nc1ccc(C(F)(F)F)s1 + chlorine, ClCl -> O=C(CCl)Nc1ccc(C(F)(F)F)s1 + hydrogen chloride, Cl | chlorination of a saturated carbon | -1.144 | -1.086 |
| CC(=O)Nc1ccc(C(F)(F)F)s1 + water, O -> acetic acid, CC(=O)O + Nc1ccc(C(F)(F)F)s1 | hydrolysis of the C(=O)-N bond | 0.130 | 0.055 |
| CC(=O)Nc1ccc(C(F)(F)F)s1 + chlorine, ClCl -> CC(=O)Nc1cc(Cl)c(C(F)(F)F)s1 + hydrogen chloride, Cl | chlorination of the aromatic ring | -1.124 | -1.098 |
| CC(=O)Nc1ccc(C)s1 + chlorine, ClCl -> CC(=O)Nc1cc(Cl)c(C)s1 + hydrogen chloride, Cl | chlorination of the aromatic ring | -1.250 | -1.242 |
| CC(=O)Nc1ccc(C)s1 + water, O -> acetic acid, CC(=O)O + Cc1ccc(N)s1 | hydrolysis of the C(=O)-N bond | 0.149 | 0.085 |
| CC(=O)Nc1ccc(C)s1 + chlorine, ClCl -> CC(=O)Nc1ccc(CCl)s1 + hydrogen chloride, Cl | chlorination of a saturated carbon | -1.170 | -1.140 |
| CC(=O)Nc1ccc(C)s1 + nitric acid, O[N+](=O)[O-] -> CC(=O)Nc1cc([N+](=O)[O-])c(C)s1 + water, O | nitration of the aromatic ring with nitric acid | -1.330 | -1.251 |
| CC(=O)Nc1ccc(C)s1 + chlorine, ClCl -> CC(=O)Nc1sc(C)cc1Cl + hydrogen chloride, Cl | chlorination of the aromatic ring | -1.294 | -1.277 |
| CC(=O)Nc1ccc(C)s1 + chlorine, ClCl -> Cc1ccc(NC(=O)CCl)s1 + hydrogen chloride, Cl | chlorination of a saturated carbon | -1.165 | -1.111 |
| CC(=O)Nc1ccc(C)s1 + nitric acid, O[N+](=O)[O-] -> CC(=O)Nc1sc(C)cc1[N+](=O)[O-] + water, O | nitration of the aromatic ring with nitric acid | -1.537 | -1.447 |
| CC(=O)Nc1ccc(C)s1 + methane, C -> ethane, CC + Cc1ccc(NC=O)s1 | exchange of groups with methane | 0.392 | 0.384 |
| CC(=O)Nc1ccc(C=O)s1 + methylamine, CN -> CN=Cc1ccc(NC(C)=O)s1 + water, O | imine formation with methylamine | -0.203 | -0.151 |
| CC(=O)Nc1ccc(C=O)s1 + chlorine, ClCl -> CC(=O)Nc1cc(Cl)c(C=O)s1 + hydrogen chloride, Cl | chlorination of the aromatic ring | -1.179 | -1.157 |
| CC(=O)Nc1ccc(C=O)s1 + methane, C -> formaldehyde, C=O + CC(=O)Nc1ccc(C)s1 | exchange of groups with methane | 0.614 | 0.535 |
| CC(=O)Nc1ccc(C=O)s1 + hydroxylamine, NO -> CC(=O)Nc1ccc(C=NO)s1 + water, O | oxime formation | -0.487 | -0.418 |
| CC(=O)Nc1ccc(C=O)s1 + methanol, CO -> COC(O)c1ccc(NC(C)=O)s1 | addition of methanol to the carbonyl group | -0.267 | 0.279 |
| CC(=O)Nc1ccc(C=O)s1 + water, O -> CC(=O)Nc1ccc(C(O)O)s1 | hydration of the carbonyl group | -0.054 | 0.432 |
| CC(=O)Nc1ccc(C=O)s1 + chlorine, ClCl -> CC(=O)Nc1sc(C=O)cc1Cl + hydrogen chloride, Cl | chlorination of the aromatic ring | -1.259 | -1.236 |
| CC(=O)Nc1ccc(C=O)s1 + nitric acid, O[N+](=O)[O-] -> CC(=O)Nc1sc(C=O)cc1[N+](=O)[O-] + water, O | nitration of the aromatic ring with nitric acid | -1.437 | -1.352 |
| CC(=O)Nc1ccc(N)s1 + chlorine, ClCl -> Nc1ccc(NC(=O)CCl)s1 + hydrogen chloride, Cl | chlorination of a saturated carbon | -1.170 | -1.116 |
| CC(=O)Nc1ccc(N)s1 + chlorine, ClCl -> CC(=O)Nc1cc(Cl)c(N)s1 + hydrogen chloride, Cl | chlorination of the aromatic ring | -1.278 | -1.252 |
| CC(=O)Nc1ccc(N)s1 + chlorine, ClCl -> CC(=O)Nc1sc(N)cc1Cl + hydrogen chloride, Cl | chlorination of the aromatic ring | -1.301 | -1.281 |
| CC(=O)Nc1ccc(N)s1 + water, O -> acetic acid, CC(=O)O + Nc1ccc(N)s1 | hydrolysis of the C(=O)-N bond | 0.155 | 0.111 |
| CC(=O)Nc1ccc(N)s1 + nitric acid, O[N+](=O)[O-] -> CC(=O)Nc1cc([N+](=O)[O-])c(N)s1 + water, O | nitration of the aromatic ring with nitric acid | -1.565 | -1.473 |
| CC(=O)Nc1ccc(N)s1 + methane, C -> ethane, CC + Nc1ccc(NC=O)s1 | exchange of groups with methane | 0.389 | 0.379 |
| CC(=O)Nc1ccc(N)s1 + nitric acid, O[N+](=O)[O-] -> CC(=O)Nc1sc(N)cc1[N+](=O)[O-] + water, O | nitration of the aromatic ring with nitric acid | -1.556 | -1.462 |
| CC(=O)Nc1ccc(O)s1 + methane, C -> ethane, CC + O=CNc1ccc(O)s1 | exchange of groups with methane | 0.396 | 0.362 |
| CC(=O)Nc1ccc(O)s1 + chlorine, ClCl -> CC(=O)Nc1sc(O)cc1Cl + hydrogen chloride, Cl | chlorination of the aromatic ring | -1.285 | -1.264 |
| CC(=O)Nc1ccc(O)s1 + chlorine, ClCl -> CC(=O)Nc1cc(Cl)c(O)s1 + hydrogen chloride, Cl | chlorination of the aromatic ring | -1.268 | -1.238 |
| CC(=O)Nc1ccc(O)s1 + water, O -> acetic acid, CC(=O)O + Nc1ccc(O)s1 | hydrolysis of the C(=O)-N bond | 0.160 | 0.090 |
| CC(=O)Nc1ccc(O)s1 + nitric acid, O[N+](=O)[O-] -> CC(=O)Nc1cc([N+](=O)[O-])c(O)s1 + water, O | nitration of the aromatic ring with nitric acid | -1.600 | -1.494 |
| CC(=O)Nc1ccc(O)s1 + nitric acid, O[N+](=O)[O-] -> CC(=O)Nc1sc(O)cc1[N+](=O)[O-] + water, O | nitration of the aromatic ring with nitric acid | -1.535 | -1.442 |
| CC(=O)Nc1ccc(O)s1 + chlorine, ClCl -> O=C(CCl)Nc1ccc(O)s1 + hydrogen chloride, Cl | chlorination of a saturated carbon | -1.166 | -1.114 |
| CC(=O)Nc1ccc(OC(C)=O)s1 + nitric acid, O[N+](=O)[O-] -> CC(=O)Nc1sc(OC(C)=O)cc1[N+](=O)[O-] + water, O | nitration of the aromatic ring with nitric acid | -1.493 | -1.401 |
| CC(=O)Nc1ccc(OC(C)=O)s1 + water, O -> CC(=O)Nc1ccc(O)s1 + acetic acid, CC(=O)O | hydrolysis of the C(=O)-O bond | -0.035 | -0.110 |
| CC(=O)Nc1ccc(OC(C)=O)s1 + water, O -> acetic acid, CC(=O)O + CC(=O)Oc1ccc(N)s1 | hydrolysis of the C(=O)-N bond | 0.172 | 0.094 |
| CC(=O)Nc1ccc(OC(C)=O)s1 + methane, C -> ethane, CC + CC(=O)Nc1ccc(OC=O)s1 | exchange of groups with methane | 0.441 | 0.433 |
| CC(=O)Nc1ccc(OC(C)=O)s1 + chlorine, ClCl -> CC(=O)Nc1ccc(OC(=O)CCl)s1 + hydrogen chloride, Cl | chlorination of a saturated carbon | -0.981 | -0.942 |
| CC(=O)Nc1ccc(OC(C)=O)s1 + nitric acid, O[N+](=O)[O-] -> CC(=O)Nc1cc([N+](=O)[O-])c(OC(C)=O)s1 + water, O | nitration of the aromatic ring with nitric acid | -1.257 | -1.179 |
| CC(=O)Nc1ccc(OC(C)=O)s1 + chlorine, ClCl -> CC(=O)Nc1sc(OC(C)=O)cc1Cl + hydrogen chloride, Cl | chlorination of the aromatic ring | -1.277 | -1.253 |
| CC(=O)Nc1ccc(OC(C)=O)s1 + chlorine, ClCl -> CC(=O)Nc1cc(Cl)c(OC(C)=O)s1 + hydrogen chloride, Cl | chlorination of the aromatic ring | -1.203 | -1.188 |
| CC(=O)Nc1ccc(S)s1 + water, O -> acetic acid, CC(=O)O + Nc1ccc(S)s1 | hydrolysis of the C(=O)-N bond | 0.139 | 0.072 |
| CC(=O)Nc1ccc(S)s1 + chlorine, ClCl -> CC(=O)Nc1cc(Cl)c(S)s1 + hydrogen chloride, Cl | chlorination of the aromatic ring | -1.200 | -1.185 |
| CC(=O)Nc1ccc(S)s1 + chlorine, ClCl -> CC(=O)Nc1sc(S)cc1Cl + hydrogen chloride, Cl | chlorination of the aromatic ring | -1.273 | -1.251 |
| CC(=O)Nc1ccc(S)s1 + nitric acid, O[N+](=O)[O-] -> CC(=O)Nc1cc([N+](=O)[O-])c(S)s1 + water, O | nitration of the aromatic ring with nitric acid | -1.261 | -1.180 |
| CC(=O)Nc1ccc(S)s1 + chlorine, ClCl -> O=C(CCl)Nc1ccc(S)s1 + hydrogen chloride, Cl | chlorination of a saturated carbon | -1.154 | -1.100 |
| CC(=O)Nc1ccc(S)s1 + methane, C -> ethane, CC + O=CNc1ccc(S)s1 | exchange of groups with methane | 0.401 | 0.394 |
| CC(=O)Nc1ccc(S)s1 + nitric acid, O[N+](=O)[O-] -> CC(=O)Nc1sc(S)cc1[N+](=O)[O-] + water, O | nitration of the aromatic ring with nitric acid | -1.476 | -1.393 |
| 2-acetamidothiophene, CC(=O)Nc1cccs1 + chlorine, ClCl -> O=C(CCl)Nc1cccs1 + hydrogen chloride, Cl | chlorination of a saturated carbon | -1.161 | -1.110 |
| 2-acetamidothiophene, CC(=O)Nc1cccs1 + nitric acid, O[N+](=O)[O-] -> CC(=O)Nc1ccc([N+](=O)[O-])s1 + water, O | nitration of the aromatic ring with nitric acid | -1.219 | -1.157 |
| 2-acetamidothiophene, CC(=O)Nc1cccs1 + methane, C -> ethane, CC + O=CNc1cccs1 | exchange of groups with methane | 0.394 | 0.389 |
| 2-acetamidothiophene, CC(=O)Nc1cccs1 + water, O -> acetic acid, CC(=O)O + 2-aminothiophene, Nc1cccs1 | hydrolysis of the C(=O)-N bond | 0.147 | 0.077 |
| 2-acetamidothiophene, CC(=O)Nc1cccs1 + nitric acid, O[N+](=O)[O-] -> CC(=O)Nc1sccc1[N+](=O)[O-] + water, O | nitration of the aromatic ring with nitric acid | -1.504 | -1.417 |
| 2-acetamidothiophene, CC(=O)Nc1cccs1 + chlorine, ClCl -> CC(=O)Nc1ccc(Cl)s1 + hydrogen chloride, Cl | chlorination of the aromatic ring | -1.108 | -1.093 |
| 2-acetamidothiophene, CC(=O)Nc1cccs1 + chlorine, ClCl -> CC(=O)Nc1sccc1Cl + hydrogen chloride, Cl | chlorination of the aromatic ring | -1.284 | -1.262 |
| CC(=O)Oc1ccc(-c2ccncc2)s1 + chlorine, ClCl -> CC(=O)Oc1ccc(-c2ccncc2Cl)s1 + hydrogen chloride, Cl | chlorination of the aromatic ring | -1.152 | -1.114 |
| CC(=O)Oc1ccc(-c2ccncc2)s1 + nitric acid, O[N+](=O)[O-] -> CC(=O)Oc1ccc(-c2ccnc([N+](=O)[O-])c2)s1 + water, O | nitration of the aromatic ring with nitric acid | -1.325 | -1.252 |
| CC(=O)Oc1ccc(-c2ccncc2)s1 + chlorine, ClCl -> O=C(CCl)Oc1ccc(-c2ccncc2)s1 + hydrogen chloride, Cl | chlorination of a saturated carbon | -0.963 | -0.922 |
| CC(=O)Oc1ccc(-c2ccncc2)s1 + chlorine, ClCl -> CC(=O)Oc1cc(Cl)c(-c2ccncc2)s1 + hydrogen chloride, Cl | chlorination of the aromatic ring | -1.157 | -1.127 |
| CC(=O)Oc1ccc(-c2ccncc2)s1 + water, O -> acetic acid, CC(=O)O + Oc1ccc(-c2ccncc2)s1 | hydrolysis of the C(=O)-O bond | -0.077 | -0.148 |
| CC(=O)Oc1ccc(-c2ccncc2)s1 + methane, C -> ethane, CC + O=COc1ccc(-c2ccncc2)s1 | exchange of groups with methane | 0.453 | 0.441 |
| CC(=O)Oc1ccc(-c2ccncc2)s1 + nitric acid, O[N+](=O)[O-] -> CC(=O)Oc1cc([N+](=O)[O-])c(-c2ccncc2)s1 + water, O | nitration of the aromatic ring with nitric acid | -1.065 | -1.001 |